# Reaction enthalpies from bond strengths, computed (gas phase, 298.15 K, bond dissociation enthalpies in kcal/mol, machine-learned potential, ±0.5 kcal/mol)

COC(=O)C1CN(C#N)CCO1 + O (water) -> COO (methyl hydroperoxide) + N#CN1CCOC(C=O)C1: ΔH 84.2 kcal/mol
  broken: O-C in COC(=O)C1CN(C#N)CCO1 100.2, O-H in O (water) 118.6
  formed: O-O in COO (methyl hydroperoxide) 44.1, C-H in N#CN1CCOC(C=O)C1 90.5

CNC(=O)C(N)CCl + S (hydrogen sulfide) -> NS + CNC(=O)CCCl: ΔH 13.4 kcal/mol
  broken: N-C in CNC(=O)C(N)CCl 84.5, S-H in S (hydrogen sulfide) 90.9
  formed: N-S in NS 66.6, C-H in CNC(=O)CCCl 95.4